**Heats of reaction, computed (isolated molecules, 298.15 K, machine-learned potential, ±3 kJ/mol)**

reaction	type	ΔH (kJ/mol)	Gibbs energy of reaction (kJ/mol)
C#CCCOC=CCC(C)=O + Br (hydrogen bromide) -> C#CCCOCC(Br)CC(C)=O	addition of hydrogen bromide to the C=C bond	-61	-15
C#CCCOC=CCC(C)=O + NO (hydroxylamine) -> C#CCCOC=CCC(C)=NO + O (water)	oxime formation	-43	-34
C#CCCOC=CCC(C)=O + ClCl (chlorine) -> C#CCCOC=CCC(=O)CCl + Cl (hydrogen chloride)	chlorination of a saturated carbon	-104	-99
C#CCCOC=CCC(C)=O + Cl (hydrogen chloride) -> C#CCCOC(Cl)CCC(C)=O	addition of hydrogen chloride to the C=C bond	-73	-25
C#CCCOC=CCC(C)=O + O (water) -> C#CCCOC(O)CCC(C)=O	addition of water to the C=C bond	-77	-26
C#CCCOC=CCC(C)=O + C=CC=C (1,3-butadiene) -> C#CCCOC1CC=CCC1CC(C)=O	Diels-Alder reaction with 1,3-butadiene	-164	-98
C#CCCOC=CCC(C)=O + Cl (hydrogen chloride) -> C#CCCOCC(Cl)CC(C)=O	addition of hydrogen chloride to the C=C bond	-53	-2
C#CCCOC=CCC(C)=O + CN (methylamine) -> C#CCCOC=CCC(C)=NC + O (water)	imine formation with methylamine	1	8
COCOCCCl + C (methane) -> CCOCOC + CCl (chloromethane)	exchange of groups with methane	14	7
COCOCCCl + ClCl (chlorine) -> COCOC(Cl)CCl + Cl (hydrogen chloride)	chlorination of a saturated carbon	-141	-137
COCOCCCl + O (water) -> COCOCCO + Cl (hydrogen chloride)	exchange of chlorine for hydroxyl	15	20
COCOCCCl + C (methane) -> CCCl (chloroethane) + COCOC	exchange of groups with methane	18	11
COCOCCCl -> C=COCOC + Cl (hydrogen chloride)	loss of hydrogen chloride	49	5
COCOCCCl + ClCl (chlorine) -> ClCCOCOCCl + Cl (hydrogen chloride)	chlorination of a saturated carbon	-129	-127
O=CC1CCCC1O + NO (hydroxylamine) -> ON=CC1CCCC1O + O (water)	oxime formation	-55	-49
O=CC1CCCC1O + ClCl (chlorine) -> O=CC1C(O)CCC1Cl + Cl (hydrogen chloride)	chlorination of a saturated carbon	-127	-124
O=CC1CCCC1O + C#N (hydrogen cyanide) -> N#CC(O)C1CCCC1O	addition of hydrogen cyanide to the carbonyl group	-62	-14
O=CC1CCCC1O + CO (methanol) -> COC(O)C1CCCC1O	addition of methanol to the carbonyl group	-51	2
O=CC1CCCC1O + OO (hydrogen peroxide) -> O=C(O)C1CCCC1O + O (water)	oxidation of the C(=O)-H group with hydrogen peroxide	-373	-367
O=CC1CCCC1O + CN (methylamine) -> CN=CC1CCCC1O + O (water)	imine formation with methylamine	-27	-21
O=CC1CCCC1O + O (water) -> OC(O)C1CCCC1O	hydration of the carbonyl group	-32	16
O=CC1CCCC1O -> O=CC1=CCCC1 + O (water)	loss of water	23	-24